## Dissociation curves (computed, isolated molecules, molecules kept rigid in the shapes that they have in contact, zero with the same shapes far apart, ±0.004 eV)

### S[C@@H]1C=COC1 and c1ccsc1 (thiophene), S···S

distance (Å)  energy (eV)
3.47          -0.104
3.67          -0.182
3.87          -0.200
4.07          -0.189
4.27          -0.167
4.57          -0.131
4.87          -0.100
5.37          -0.061
5.87          -0.038
6.87          -0.016
7.87          -0.007
9.87          -0.002

### C=C(O)CCO and CS (methanethiol), H···S

distance (Å)  energy (eV)
2.03          -0.123
2.23          -0.239
2.43          -0.265
2.63          -0.249
2.83          -0.218
3.13          -0.168
3.43          -0.125
3.93          -0.075
4.43          -0.047
5.43          -0.020
6.43          -0.009
8.43          -0.003

### [SiH3]c1ccon1 and CF (fluoromethane), Si···F

distance (Å)  energy (eV)
2.72          -0.074
2.92          -0.145
3.12          -0.161
3.32          -0.152
3.52          -0.133
3.82          -0.103
4.12          -0.077
4.62          -0.047
5.12          -0.030
6.12          -0.014
7.12          -0.008
9.12          -0.003